Geometry, calculated (isolated molecules, Å, at the energy minimum)

15
C5H7ClO2
O 0.851 1.295 0.658
C 0.184 -0.905 1.335
H 1.814 0.284 2.065
C 0.775 0.403 1.756
O -0.510 1.415 0.155
H -0.238 1.242 -2.442
H 0.215 0.860 2.577
H 1.062 0.237 -1.756
H -1.839 0.322 -0.817
H 0.343 -1.769 1.965
C -0.498 -0.990 0.195
Cl -0.493 -1.030 -2.989
C -0.769 0.246 -0.611
C -0.006 0.317 -1.925
H -0.891 -1.927 -0.168

Structure: ClC[C@H]1C=CCOO1